Computed enthalpies of isomers (gas phase, 298.15 K)

C11H17N5O3S3 (±0.9 kcal/mol)

isomer: enthalpy above the lowest of these (kcal/mol)
CS[C@]12C[C@H](S(N)(=O)=O)C[C@H]1[C@@H](C(=O)Nc1c[nH]nn1)CS2: 0.0
CO[C@H]1CS[C@H]2NCC[C@H]2[C@@]1(/N=N/c1ncns1)S(C)(=O)=O: 59.2

C16H16OS (±0.3 kcal/mol)

Cc1ccc([C@H]2CC[C@H](c3cccs3)C2=O)cc1: 0.0
Cc1ccc([C@H]2CC[C@@H](c3cccs3)C2=O)cc1: 0.2

C6H11N2O2P (±0.2 kcal/mol)

CP(C)[C@H]1C(=O)NC(=O)[C@H]1N: 0.0
CP(C)[C@H]1C(=O)NC(=O)[C@@H]1N: 0.2

C2H4BrNS (±0.15 kcal/mol)

SC/N=C\Br: 0.0
SC/N=C/Br: 3.7

C9H18O3Si (±0.2 kcal/mol)

COCCOC(=O)/C=C/[Si](C)(C)C: 0.0
COCCOC(=O)/C=C\[Si](C)(C)C: 0.6

C12H11F3O2 (±0.3 kcal/mol)

C=C(CO/C=C\O)c1ccc(C(F)(F)F)cc1: 0.0
C=C(CO/C=C/O)c1ccc(C(F)(F)F)cc1: 5.4

C5H7BrO3 (±0.19 kcal/mol)

O=C(O)C[C@H](O)/C=C\Br: 0.0
O=C(O)C[C@H](O)/C=C/Br: 1.1

C12H12O3 (±0.7 kcal/mol)

CCc1cc2ccc(C(=O)OC)cc2o1: 0.0
O=CCOC(=O)c1cccc(C2CC2)c1: 26.7
COC(=O)/C=C/C=C/Oc1ccccc1: 31.1
O=C(O)/C(=C/Oc1ccccc1)C1CC1: 31.7
O=C(O)C/C=C/C=C/C=C/c1ccco1: 34.3
C#C[C@H](O)CC(=O)COc1ccccc1: 62.6